**Computed proton affinities (gas phase, 298.15 K, ±0.4 kcal/mol)**

**CC(C)CC(O)=CC=O**

{"ion_formed": "CC(C)CC(O)=CC=[OH+]", "atom": "O", "proton_affinity_kcal_per_mol": 204.4}

**CC(O)=CB(O)O**

{"ion_formed": "CC(O)=CB(O)[OH2+]", "atom": "O", "proton_affinity_kcal_per_mol": 193.4}

**CC(O)=CBr**

{"ion_formed": "CC([OH2+])=CBr", "atom": "O", "proton_affinity_kcal_per_mol": 174.7}

**CC(O)=CC#N**

{"ion_formed": "CC(O)=CC#[NH+]", "atom": "N", "proton_affinity_kcal_per_mol": 198.0}
{"ion_formed": "CC([OH2+])=CC#N", "atom": "O", "proton_affinity_kcal_per_mol": 164.1}

**CC(O)=CC(N)=O**

{"ion_formed": "CC(O)=CC(N)=[OH+]", "atom": "O", "proton_affinity_kcal_per_mol": 209.3}

**CC(O)=CC1CCC1**

{"ion_formed": "CC([OH2+])=CC1CCC1", "atom": "O", "proton_affinity_kcal_per_mol": 186.6}

**CC(O)=CCCl**

{"ion_formed": "CC([OH2+])=CCCl", "atom": "O", "proton_affinity_kcal_per_mol": 184.0}

**CC(O)=CCO**

{"ion_formed": "CC(O)=CC[OH2+]", "atom": "O", "proton_affinity_kcal_per_mol": 197.7}